Isomers, calculated (isolated molecules, 298.15 K):

**C6H11NO (±0.18 kcal/mol)**

isomer: relative enthalpy (kcal/mol)
N/C=C\[C@@H](O)C1CC1: 0.0
N/C=C/[C@@H](O)C1CC1: 0.9

**C4H4N2O6 (±0.2 kcal/mol)**

O=C1O[C@@H]([N+](=O)[O-])C[C@@H]1[N+](=O)[O-]: 0.0
O=C1O[C@@H]([N+](=O)[O-])C[C@H]1[N+](=O)[O-]: 2.3

**C10H18N4 (±0.6 kcal/mol)**

CC(C)(C)NC[C@@H](N)c1cnccn1: 0.0
Cc1ncc(C[C@@H](CN)N(C)C)cn1: 5.2
CCc1nnn(CC2CCCCC2)n1: 6.4
CC(C)(C)CCc1ncncc1NN: 10.6
CC(C)[C@@H]1CC[C@@H](Cn2cnnn2)C1: 17.8

**C12H22N6S (±0.3 kcal/mol)**

C[C@@H]1CCCN(/C=N/c2nn[nH]c2SCN(C)C)C1: 0.0
C[C@@H]1CCCN(/C=N\c2nn[nH]c2SCN(C)C)C1: 8.2

**C8H10O (±0.19 kcal/mol)**

C=C/C=C(/C=O)C(=C)C: 0.0
C=C/C=C(\C=O)C(=C)C: 2.8

**C13H15NO3 (±0.3 kcal/mol)**

O=[N+]([O-])c1ccc([C@@H](O)/C=C/C2CCC2)cc1: 0.0
O=[N+]([O-])c1ccc([C@@H](O)/C=C\C2CCC2)cc1: 1.5

**C15H16 (±0.2 kcal/mol)**

c1ccc([C@H]2C=C[C@@H](C3CC3)C=C2)cc1: 0.0
c1ccc([C@H]2C=C[C@H](C3CC3)C=C2)cc1: 0.0

**C7H8FNO (±0.2 kcal/mol)**

C=C(C#N)CO/C=C/CF: 0.0
C=C(C#N)CO/C=C\CF: 0.4